Computed tautomeric equilibria (gas phase, 298.15 K, ±2 kJ/mol)

| tautomer A | tautomer B | ΔH (A to B) (kJ/mol) | ΔG (A to B) (kJ/mol) | B at equilibrium (%) |
| --- | --- | --- | --- | --- |
| COCC(=O)N(C)CC(C)(C)C | COC=C(O)N(C)CC(C)(C)C | 95.6 | 96.0 | <1 |
| COCC(=O)N(C)CC(C)C | COC=C(O)N(C)CC(C)C | 92.1 | 94.0 | <1 |
| COCC(=O)N(C)CC(F)(F)F | COC=C(O)N(C)CC(F)(F)F | 89.5 | 91.5 | <1 |
| COCC(=O)N(C)CC(N)=O | COCC(=O)N(C)CC(=N)O | 50.3 | 52.4 | <1 |
| COCC(=O)N(C)CC(N)=O | COCC(=O)N(C)C=C(N)O | 87.4 | 89.3 | <1 |
| COCC(=O)N(C)CC(N)=O | COC=C(O)N(C)C=C(N)O | 182.3 | 182.2 | <1 |
| COCC(=O)N(C)CC(N)=O | COC=C(O)N(C)CC(N)=O | 93.2 | 93.5 | <1 |